## Computed bond dissociation enthalpies (isolated molecules, 298.15 K, machine-learned potential, ±1.8 kJ/mol)

### CC(Br)CO

bond,radicals formed,bond dissociation enthalpy (kJ/mol)
O-H,CC(Br)C[O] + hydrogen atom ([H]),445.3
C-H,[CH2]C(Br)CO + hydrogen atom ([H]),417.3
C-H,C[C](Br)CO + hydrogen atom ([H]),413.0
C-O,[CH2]C(C)Br + hydroxyl radical ([OH]),391.2
C-H,CC(Br)[CH]O + hydrogen atom ([H]),390.2
C-C,methyl radical ([CH3]) + OC[CH]Br,383.2
C-C,C[CH]Br + [CH2]O,366.2
C-Br,C[CH]CO + bromine atom ([Br]),304.9

### CC(C#N)CO

bond,radicals formed,bond dissociation enthalpy (kJ/mol)
C-C,C[CH]CO + [C]#N,502.6
O-H,CC(C#N)C[O] + hydrogen atom ([H]),443.9
C-H,[CH2]C(C#N)CO + hydrogen atom ([H]),430.6
C-H,CC(C#N)[CH]O + hydrogen atom ([H]),405.2
C-O,[CH2]C(C)C#N + hydroxyl radical ([OH]),401.9
C-H,C[C](C#N)CO + hydrogen atom ([H]),383.8
C-C,methyl radical ([CH3]) + N#C[CH]CO,352.2
C-C,C[CH]C#N + [CH2]O,330.0

### CC(C)CC(S)CO

bond,radicals formed,bond dissociation enthalpy (kJ/mol)
O-H,CC(C)CC(S)C[O] + hydrogen atom ([H]),443.3
C-H,[CH2]C(C)CC(S)CO + hydrogen atom ([H]),427.3
C-H,CC(C)[CH]C(S)CO + hydrogen atom ([H]),412.6
C-H,C[C](C)CC(S)CO + hydrogen atom ([H]),404.0
C-O,[CH2]C(S)CC(C)C + hydroxyl radical ([OH]),396.3
C-H,CC(C)CC(S)[CH]O + hydrogen atom ([H]),393.0
C-H,CC(C)C[C](S)CO + hydrogen atom ([H]),390.2
C-C,methyl radical ([CH3]) + C[CH]CC(S)CO,367.5
S-H,CC(C)CC([S])CO + hydrogen atom ([H]),367.1
C-C,isopropyl radical (C[CH]C) + [CH2]C(S)CO,360.7
C-C,[CH2]C(C)C + OC[CH]S,350.5
C-C,CC(C)C[CH]S + [CH2]O,341.1
C-S,CC(C)C[CH]CO + sulfanyl radical ([SH]),317.7

### CC(C=O)CO

bond,radicals formed,bond dissociation enthalpy (kJ/mol)
O-H,CC(C=O)C[O] + hydrogen atom ([H]),447.5
C-H,[CH2]C(C=O)CO + hydrogen atom ([H]),424.8
C-H,CC([CH]O)C=O + hydrogen atom ([H]),402.6
C-O,[CH2]C(C)C=O + hydroxyl radical ([OH]),401.2
C-H,CC([C]=O)CO + hydrogen atom ([H]),375.3
C-H,C[C](C=O)CO + hydrogen atom ([H]),368.6
C-C,C[CH]CO + formyl radical ([CH]=O),351.0
C-C,methyl radical ([CH3]) + O=C[CH]CO,341.5
C-C,C[CH]C=O + [CH2]O,323.5

### CC(CO)B(O)O

bond,radicals formed,bond dissociation enthalpy (kJ/mol)
B-O,CC([B]O)CO + hydroxyl radical ([OH]),631.9
O-H,CC(CO)B([O])O + hydrogen atom ([H]),481.0
O-H,CC(C[O])B(O)O + hydrogen atom ([H]),441.3
C-B,C[CH]CO + O[B]O,431.7
C-H,[CH2]C(CO)B(O)O + hydrogen atom ([H]),422.8
C-O,[CH2]C(C)B(O)O + hydroxyl radical ([OH]),404.6
C-H,CC([CH]O)B(O)O + hydrogen atom ([H]),399.0
C-H,C[C](CO)B(O)O + hydrogen atom ([H]),380.6
C-C,methyl radical ([CH3]) + OC[CH]B(O)O,345.7
C-C,C[CH]B(O)O + [CH2]O,342.0

### CC(CO)C(F)(F)F

bond,radicals formed,bond dissociation enthalpy (kJ/mol)
C-F,CC(CO)[C](F)F + fluorine atom ([F]),533.6
O-H,CC(C[O])C(F)(F)F + hydrogen atom ([H]),440.8
C-H,[CH2]C(CO)C(F)(F)F + hydrogen atom ([H]),430.0
C-C,C[CH]CO + F[C](F)F,417.9
C-H,C[C](CO)C(F)(F)F + hydrogen atom ([H]),417.8
C-H,CC([CH]O)C(F)(F)F + hydrogen atom ([H]),398.8
C-O,[CH2]C(C)C(F)(F)F + hydroxyl radical ([OH]),395.3
C-C,methyl radical ([CH3]) + OC[CH]C(F)(F)F,388.0
C-C,C[CH]C(F)(F)F + [CH2]O,363.6